**Effects of one substituent, calculated (gas phase, 298.15 K, ±0.5 kcal/mol)**

**Bond dissociation enthalpy**

substituent: molecule, product, bond dissociation enthalpy (kcal/mol)
vinyl: C=CCC(N)CC(C)C, [CH2]C=C + CC(C)C[CH]N, 67.5
phenyl: CC(C)CC(N)Cc1ccccc1, CC(C)C[CH]N + [CH2]c1ccccc1, 71.3
ethynyl: C#CCC(N)CC(C)C, C#C[CH2] + CC(C)C[CH]N, 72.7
dimethylamino: CC(C)CC(N)CN(C)C, CC(C)C[CH]N + [CH2]N(C)C, 75.4
amino: CC(C)CC(N)CN, CC(C)C[CH]N + [CH2]N, 75.8
methylthio: CSCC(N)CC(C)C, [CH2]SC + CC(C)C[CH]N, 76.1
formyl: CC(C)CC(N)CC=O, CC(C)C[CH]N + [CH2]C=O, 76.2
cyano: CC(C)CC(N)CC#N, CC(C)C[CH]N + [CH2]C#N, 77.3
mercapto: CC(C)CC(N)CS, CC(C)C[CH]N + [CH2]S, 77.3
acetyl: CC(=O)CC(N)CC(C)C, [CH2]C(C)=O + CC(C)C[CH]N, 78.4
acetamido: CC(=O)NCC(N)CC(C)C, [CH2]NC(C)=O + CC(C)C[CH]N, 78.6
methoxycarbonyl: COC(=O)CC(N)CC(C)C, [CH2]C(=O)OC + CC(C)C[CH]N, 79.9
cyclopropyl: CC(C)CC(N)CC1CC1, CC(C)C[CH]N + [CH2]C1CC1, 79.9
tert-butyl: CC(C)CC(N)CC(C)(C)C, CC(C)C[CH]N + [CH2]C(C)(C)C, 80.1
carboxy: CC(C)CC(N)CC(=O)O, CC(C)C[CH]N + [CH2]C(=O)O, 80.5
methoxy: COCC(N)CC(C)C, [CH2]OC + CC(C)C[CH]N, 80.6
methyl: CCC(N)CC(C)C, [CH2]C + CC(C)C[CH]N, 81.4
ethyl: CCCC(N)CC(C)C, [CH2]CC + CC(C)C[CH]N, 81.8
carbamoyl: CC(C)CC(N)CC(N)=O, CC(C)C[CH]N + [CH2]C(N)=O, 81.8
isopropyl: CC(C)CC(N)CC(C)C, [CH2]C(C)C + CC(C)C[CH]N, 81.8
hydroxy: CC(C)CC(N)CO, CC(C)C[CH]N + [CH2]O, 81.8
aminomethyl: CC(C)CC(N)CCN, CC(C)C[CH]N + [CH2]CN, 82.2
benzyl: CC(C)CC(N)CCc1ccccc1, CC(C)C[CH]N + [CH2]Cc1ccccc1, 82.7
chloro: CC(C)CC(N)CCl, CC(C)C[CH]N + [CH2]Cl, 82.7
H: CC(C)CC(C)N, CC(C)C[CH]N + [CH3], 82.8
acetoxy: CC(=O)OCC(N)CC(C)C, [CH2]OC(C)=O + CC(C)C[CH]N, 83.2
bromo: CC(C)CC(N)CBr, CC(C)C[CH]N + [CH2]Br, 83.4
nitro: CC(C)CC(N)C[N+](=O)[O-], CC(C)C[CH]N + [CH2][N+](=O)[O-], 84.0
hydroxymethyl: CC(C)CC(N)CCO, CC(C)C[CH]N + [CH2]CO, 84.5
trifluoromethyl: CC(C)CC(N)CC(F)(F)F, CC(C)C[CH]N + [CH2]C(F)(F)F, 85.1
fluoro: CC(C)CC(N)CF, CC(C)C[CH]N + [CH2]F, 85.6
methylsulfonyl: CC(C)CC(N)CS(C)(=O)=O, CC(C)C[CH]N + [CH2]S(C)(=O)=O, 86.4

dimethylamino: CN(C)c1cc2ccc(N)cc2o1, CN(C)c1cc2ccc(N)[c]c2o1 + [H], 115.5
amino: Nc1ccc2cc(N)oc2c1, Nc1[c]c2oc(N)cc2cc1 + [H], 115.5
tert-butyl: CC(C)(C)c1cc2ccc(N)cc2o1, CC(C)(C)c1cc2ccc(N)[c]c2o1 + [H], 115.6
isopropyl: CC(C)c1cc2ccc(N)cc2o1, CC(C)c1cc2ccc(N)[c]c2o1 + [H], 115.6
acetamido: CC(=O)Nc1cc2ccc(N)cc2o1, CC(=O)Nc1cc2ccc(N)[c]c2o1 + [H], 115.6
ethyl: CCc1cc2ccc(N)cc2o1, CCc1cc2ccc(N)[c]c2o1 + [H], 115.6
benzyl: Nc1ccc2cc(Cc3ccccc3)oc2c1, Nc1[c]c2oc(Cc3ccccc3)cc2cc1 + [H], 115.6
cyclopropyl: Nc1ccc2cc(C3CC3)oc2c1, Nc1[c]c2oc(C3CC3)cc2cc1 + [H], 115.6
methyl: Cc1cc2ccc(N)cc2o1, Cc1cc2ccc(N)[c]c2o1 + [H], 115.6
aminomethyl: NCc1cc2ccc(N)cc2o1, NCc1cc2ccc(N)[c]c2o1 + [H], 115.6
hydroxy: Nc1ccc2cc(O)oc2c1, Nc1[c]c2oc(O)cc2cc1 + [H], 115.7
hydroxymethyl: Nc1ccc2cc(CO)oc2c1, Nc1[c]c2oc(CO)cc2cc1 + [H], 115.7
phenyl: Nc1ccc2cc(-c3ccccc3)oc2c1, Nc1[c]c2oc(-c3ccccc3)cc2cc1 + [H], 115.7
methoxy: COc1cc2ccc(N)cc2o1, COc1cc2ccc(N)[c]c2o1 + [H], 115.8
H: Nc1ccc2ccoc2c1, Nc1[c]c2occc2cc1 + [H], 115.8
vinyl: C=Cc1cc2ccc(N)cc2o1, C=Cc1cc2ccc(N)[c]c2o1 + [H], 115.8
methylthio: CSc1cc2ccc(N)cc2o1, CSc1cc2ccc(N)[c]c2o1 + [H], 115.8
acetoxy: CC(=O)Oc1cc2ccc(N)cc2o1, CC(=O)Oc1cc2ccc(N)[c]c2o1 + [H], 115.8
carbamoyl: NC(=O)c1cc2ccc(N)cc2o1, NC(=O)c1cc2ccc(N)[c]c2o1 + [H], 115.9
mercapto: Nc1ccc2cc(S)oc2c1, Nc1[c]c2oc(S)cc2cc1 + [H], 115.9
acetyl: CC(=O)c1cc2ccc(N)cc2o1, CC(=O)c1cc2ccc(N)[c]c2o1 + [H], 116.0
fluoro: Nc1ccc2cc(F)oc2c1, Nc1[c]c2oc(F)cc2cc1 + [H], 116.0
ethynyl: C#Cc1cc2ccc(N)cc2o1, C#Cc1cc2ccc(N)[c]c2o1 + [H], 116.0
chloro: Nc1ccc2cc(Cl)oc2c1, Nc1[c]c2oc(Cl)cc2cc1 + [H], 116.0
bromo: Nc1ccc2cc(Br)oc2c1, Nc1[c]c2oc(Br)cc2cc1 + [H], 116.1
methoxycarbonyl: COC(=O)c1cc2ccc(N)cc2o1, COC(=O)c1cc2ccc(N)[c]c2o1 + [H], 116.1
formyl: Nc1ccc2cc(C=O)oc2c1, Nc1[c]c2oc(C=O)cc2cc1 + [H], 116.1
carboxy: Nc1ccc2cc(C(=O)O)oc2c1, Nc1[c]c2oc(C(=O)O)cc2cc1 + [H], 116.2
trifluoromethyl: Nc1ccc2cc(C(F)(F)F)oc2c1, Nc1[c]c2oc(C(F)(F)F)cc2cc1 + [H], 116.3
methylsulfonyl: CS(=O)(=O)c1cc2ccc(N)cc2o1, CS(=O)(=O)c1cc2ccc(N)[c]c2o1 + [H], 116.3
cyano: N#Cc1cc2ccc(N)cc2o1, N#Cc1cc2ccc(N)[c]c2o1 + [H], 116.4
nitro: Nc1ccc2cc([N+](=O)[O-])oc2c1, Nc1[c]c2oc([N+](=O)[O-])cc2cc1 + [H], 116.6

**Oxime formation with NO**

substituent: molecule, product, reaction enthalpy (kcal/mol)
chloro: N#CC(O)CC(=O)CCl, N#CC(O)CC(CCl)=NO + O, -12.0
bromo: N#CC(O)CC(=O)CBr, N#CC(O)CC(CBr)=NO + O, -11.5
methylthio: CSCC(=O)CC(O)C#N, CSCC(CC(O)C#N)=NO + O, -11.0
methoxy: COCC(=O)CC(O)C#N, COCC(CC(O)C#N)=NO + O, -11.0
propargyl: C#CCCC(=O)CC(O)C#N, C#CCCC(CC(O)C#N)=NO + O, -10.8
H: CC(=O)CC(O)C#N, CC(CC(O)C#N)=NO + O, -10.8
4-methoxyphenyl: COc1ccc(CC(=O)CC(O)C#N)cc1, COc1ccc(CC(CC(O)C#N)=NO)cc1 + O, -10.4